Isomers of C4H9BO4, computed (isolated molecules, 298.15 K, from a machine-learned potential, ±0.4 kcal/mol)

{"isomer": "CC1(B(O)O)OCCO1", "enthalpy_above_the_lowest_of_these_kcal_per_mol": 25.9}
{"isomer": "CO/C=C\\OCB(O)O", "enthalpy_above_the_lowest_of_these_kcal_per_mol": 49.2}
{"isomer": "CC(=O)O[C@@H](C)B(O)O", "enthalpy_above_the_lowest_of_these_kcal_per_mol": 0.0}
{"isomer": "COC[C@@H]1O[C@H]1B(O)O", "enthalpy_above_the_lowest_of_these_kcal_per_mol": 50.2}